Electron affinities of radicals (calculated, gas phase, 298.15 K, ±0.02 eV)

| radical | anion | electron affinity (eV) |
| --- | --- | --- |
| C=Cc1c[nH]c2cc([S])ccc12 | C=Cc1c[nH]c2cc([S-])ccc12 | 2.281 |
| C=CC1=C[N]c2cc(SC)ccc21 | C=Cc1c[n-]c2cc(SC)ccc12 | 2.552 |
| C=CC1=C[N]c2cc(S)ccc21 | C=Cc1c[n-]c2cc(S)ccc12 | 2.605 |
| C=CC1=C[N]c2cc([N+](=O)[O-])ccc21 | C=Cc1c[n-]c2cc([N+](=O)[O-])ccc12 | 3.108 |